# Conformers (calculated, isolated molecules, atoms numbered as in the SMILES, hydrogens last, from a machine-learned potential, ±0.1 kcal/mol)

## CCCOc1ncc(C(=O)[C@H]2S[C@@H](CC)CC[C@H]2C)nn1

conformer	shape	energy above the lowest (kcal/mol)
1	C1-C2-C3-O4 58°; C2-C3-O4-C5 81°; C3-O4-C5-N6 -178°; C7-C8-C9-O10 -6°; C8-C9-C11-S12 163°; C9 on C11 equatorial; C14 on C13 equatorial; C19 on C18 axial	0.00
2	C1-C2-C3-O4 58°; C2-C3-O4-C5 80°; C3-O4-C5-N6 3°; C7-C8-C9-O10 -8°; C8-C9-C11-S12 164°; C9 on C11 equatorial; C14 on C13 equatorial; C19 on C18 axial	0.64
3	C1-C2-C3-O4 -179°; C2-C3-O4-C5 179°; C3-O4-C5-N6 1°; C7-C8-C9-O10 10°; C8-C9-C11-S12 69°	2.37
4	C1-C2-C3-O4 59°; C2-C3-O4-C5 81°; C3-O4-C5-N6 5°; C7-C8-C9-O10 8°; C8-C9-C11-S12 71°	2.59
5	C1-C2-C3-O4 -58°; C2-C3-O4-C5 -81°; C3-O4-C5-N6 178°; C7-C8-C9-O10 3°; C8-C9-C11-S12 123°	3.41

## CCCOc1ncc(C(=O)[C@H]2S[C@@H](CC)CC[C@@H]2C)nn1

conformer	shape	energy above the lowest (kcal/mol)
1	C1-C2-C3-O4 -179°; C2-C3-O4-C5 -180°; C3-O4-C5-N6 -179°; C7-C8-C9-O10 13°; C8-C9-C11-S12 84°; C9 on C11 equatorial; C14 on C13 equatorial; C19 on C18 equatorial	0.00
2	C1-C2-C3-O4 179°; C2-C3-O4-C5 81°; C3-O4-C5-N6 -180°; C7-C8-C9-O10 10°; C8-C9-C11-S12 86°; C9 on C11 equatorial; C14 on C13 equatorial; C19 on C18 equatorial	0.64
3	C1-C2-C3-O4 63°; C2-C3-O4-C5 -179°; C3-O4-C5-N6 179°; C7-C8-C9-O10 9°; C8-C9-C11-S12 85°; C9 on C11 equatorial; C14 on C13 equatorial; C19 on C18 equatorial	0.68
4	C1-C2-C3-O4 63°; C2-C3-O4-C5 -178°; C3-O4-C5-N6 -1°; C7-C8-C9-O10 10°; C8-C9-C11-S12 85°; C9 on C11 equatorial; C14 on C13 equatorial; C19 on C18 equatorial	0.91
5	C1-C2-C3-O4 -58°; C2-C3-O4-C5 -81°; C3-O4-C5-N6 -3°; C7-C8-C9-O10 -11°; C8-C9-C11-S12 -63°; C9 on C11 equatorial; C14 on C13 equatorial; C19 on C18 equatorial	3.10

## CCCOc1nnc(/C=N/O)nc1Cl

conformer	shape	energy above the lowest (kcal/mol)
1	C1-C2-C3-O4 63°; C2-C3-O4-C5 -179°; C3-O4-C5-N6 -1°; N7-C8-C9-N10 -180°; C9-N10-O11-H23 180°	0.00
2	C1-C2-C3-O4 180°; C2-C3-O4-C5 -179°; C3-O4-C5-N6 0°; N7-C8-C9-N10 -180°; C9-N10-O11-H23 -180°	0.25
3	C1-C2-C3-O4 59°; C2-C3-O4-C5 81°; C3-O4-C5-N6 2°; N7-C8-C9-N10 180°; C9-N10-O11-H23 -180°	0.54
4	C1-C2-C3-O4 -180°; C2-C3-O4-C5 -82°; C3-O4-C5-N6 -2°; N7-C8-C9-N10 -179°; C9-N10-O11-H23 -180°	0.55

## CCCOc1nnc(/C=N\O)nc1Cl

conformer	shape	energy above the lowest (kcal/mol)
1	C1-C2-C3-O4 -63°; C2-C3-O4-C5 179°; C3-O4-C5-N6 0°; N7-C8-C9-N10 180°; C9-N10-O11-H23 0°; hydrogen bond O11-H···N12 1.82 Å	0.00
2	C1-C2-C3-O4 180°; C2-C3-O4-C5 -180°; C3-O4-C5-N6 0°; N7-C8-C9-N10 180°; C9-N10-O11-H23 0°; hydrogen bond O11-H···N12 1.83 Å	0.22
3	C1-C2-C3-O4 178°; C2-C3-O4-C5 81°; C3-O4-C5-N6 1°; N7-C8-C9-N10 180°; C9-N10-O11-H23 0°; hydrogen bond O11-H···N12 1.82 Å	0.48
4	C1-C2-C3-O4 -60°; C2-C3-O4-C5 -82°; C3-O4-C5-N6 -2°; N7-C8-C9-N10 180°; C9-N10-O11-H23 0°; hydrogen bond O11-H···N12 1.83 Å	0.51
5	C1-C2-C3-O4 65°; C2-C3-O4-C5 -102°; C3-O4-C5-N6 0°; N7-C8-C9-N10 -179°; C9-N10-O11-H23 0°; hydrogen bond O11-H···N12 1.83 Å	1.32

## CCCOc1nnc(CC)nc1CC(=O)[C@H]1CC[C@H](C(N)=O)C1

conformer	shape	energy above the lowest (kcal/mol)
1	C1-C2-C3-O4 -58°; C2-C3-O4-C5 -82°; C3-O4-C5-N6 -1°; N7-C8-C9-C10 -110°; N11-C12-C13-C14 -114°	0.00
2	C1-C2-C3-O4 -59°; C2-C3-O4-C5 -80°; C3-O4-C5-N6 -5°; N7-C8-C9-C10 112°; N11-C12-C13-C14 104°	0.29
3	C1-C2-C3-O4 -177°; C2-C3-O4-C5 -79°; C3-O4-C5-N6 -6°; N7-C8-C9-C10 109°; N11-C12-C13-C14 114°	1.18
4	C1-C2-C3-O4 63°; C2-C3-O4-C5 83°; C3-O4-C5-N6 -4°; N7-C8-C9-C10 -109°; N11-C12-C13-C14 -84°	1.43
5	C1-C2-C3-O4 58°; C2-C3-O4-C5 81°; C3-O4-C5-N6 -2°; N7-C8-C9-C10 106°; N11-C12-C13-C14 103°	1.89

## CCCOc1nnc(CC)nc1CC(=O)[C@H]1CC[C@@H](C(N)=O)C1

conformer	shape	energy above the lowest (kcal/mol)
1	C1-C2-C3-O4 179°; C2-C3-O4-C5 179°; C3-O4-C5-N6 -4°; N7-C8-C9-C10 -109°; N11-C12-C13-C14 109°	0.00
2	C1-C2-C3-O4 64°; C2-C3-O4-C5 177°; C3-O4-C5-N6 4°; N7-C8-C9-C10 -108°; N11-C12-C13-C14 -120°	0.21
3	C1-C2-C3-O4 177°; C2-C3-O4-C5 79°; C3-O4-C5-N6 6°; N7-C8-C9-C10 112°; N11-C12-C13-C14 -120°	0.84
4	C1-C2-C3-O4 61°; C2-C3-O4-C5 175°; C3-O4-C5-N6 0°; N7-C8-C9-C10 -107°; N11-C12-C13-C14 -120°	1.69
5	C1-C2-C3-O4 -180°; C2-C3-O4-C5 -180°; C3-O4-C5-N6 -2°; N7-C8-C9-C10 3°; N11-C12-C13-C14 84°	2.48